Electron affinities of radicals, computed (isolated molecules, 298.15 K, from a machine-learned potential, ±0.02 eV):

radical,anion,electron affinity (eV)
C=C[C](c1ccccc1)S(C)=O,C=C[C-](c1ccccc1)S(C)=O,1.896
[CH2]S(=O)C(C=C)c1ccccc1,C=CC(c1ccccc1)S([CH2-])=O,1.961
O=C(O)[CH]c1ccc(C2CC2)cc1,O=C(O)[CH-]c1ccc(C2CC2)cc1,1.993
O=C=C([S])Cc1ccncc1,O=C=C([S-])Cc1ccncc1,2.185
[CH2]C(=O)Nc1ccc(C(=O)O)o1,[CH2-]C(=O)Nc1ccc(C(=O)O)o1,2.344
[S]c1cccc(NCCl)c1,[S-]c1cccc(NCCl)c1,2.502
CC(=O)[N]c1ccc(C(=O)O)o1,CC(=O)[N-]c1ccc(C(=O)O)o1,2.944
[O]C(=O)Cc1ccc(C2CC2)cc1,O=C([O-])Cc1ccc(C2CC2)cc1,3.510
CC(=O)Nc1ccc(C([O])=O)o1,CC(=O)Nc1ccc(C(=O)[O-])o1,3.742